**Conformers, calculated (gas phase, atoms numbered as in the SMILES, hydrogens last, from a machine-learned potential, ±0.004 eV)**

**CCO[C@@H](N(C)C)[P@@](c1nnsn1)[C@H](F)NC(C)=O**

conformer,shape,energy above the lowest (eV)
1,C1-C2-O3-C4 170°; C2-O3-C4-N5 96°; O3-C4-N5-C6 -88°; O3-C4-P8-C9 75°; C4-P8-C9-N10 163°; hydrogen bond N16-H···N10 2.21 Å,0.000
2,C1-C2-O3-C4 170°; C2-O3-C4-N5 96°; O3-C4-N5-C6 42°; O3-C4-P8-C9 75°; C4-P8-C9-N10 -12°; hydrogen bond N16-H···N13 2.29 Å,0.031
3,C1-C2-O3-C4 -78°; C2-O3-C4-N5 113°; O3-C4-N5-C6 -93°; O3-C4-P8-C9 76°; C4-P8-C9-N10 161°; hydrogen bond N16-H···N10 2.18 Å,0.089
4,C1-C2-O3-C4 -174°; C2-O3-C4-N5 168°; O3-C4-N5-C6 52°; O3-C4-P8-C9 99°; C4-P8-C9-N10 164°; hydrogen bond N16-H···N10 2.22 Å,0.096
5,C1-C2-O3-C4 -81°; C2-O3-C4-N5 133°; O3-C4-N5-C6 48°; O3-C4-P8-C9 54°; C4-P8-C9-N10 75°,0.130

**CCO[C@@H](N(C)C)[P@](c1nnsn1)[C@@H](F)NC(C)=O**

conformer,shape,energy above the lowest (eV)
1,C1-C2-O3-C4 81°; C2-O3-C4-N5 73°; O3-C4-N5-C6 62°; O3-C4-P8-C9 143°; C4-P8-C9-N10 -162°; hydrogen bond N16-H···N10 2.18 Å,0.000
2,C1-C2-O3-C4 172°; C2-O3-C4-N5 67°; O3-C4-N5-C6 -163°; O3-C4-P8-C9 160°; C4-P8-C9-N10 126°,0.031
3,C1-C2-O3-C4 -162°; C2-O3-C4-N5 -66°; O3-C4-N5-C6 68°; O3-C4-P8-C9 138°; C4-P8-C9-N10 -10°; hydrogen bond N16-H···O3 2.19 Å,0.051
4,C1-C2-O3-C4 158°; C2-O3-C4-N5 97°; O3-C4-N5-C6 61°; O3-C4-P8-C9 66°; C4-P8-C9-N10 -165°; hydrogen bond N16-H···O3 1.93 Å,0.072
5,C1-C2-O3-C4 179°; C2-O3-C4-N5 151°; O3-C4-N5-C6 45°; O3-C4-P8-C9 -81°; C4-P8-C9-N10 -99°; hydrogen bond N16-H···N5 2.00 Å,0.111

**CCO[C@@H](N(C)C)[P@](c1nnsn1)[C@H](F)NC(C)=O**

conformer,shape,energy above the lowest (eV)
1,C1-C2-O3-C4 176°; C2-O3-C4-N5 74°; O3-C4-N5-C6 -167°; O3-C4-P8-C9 158°; C4-P8-C9-N10 121°; hydrogen bond N16-H···N13 2.15 Å,0.000
2,C1-C2-O3-C4 178°; C2-O3-C4-N5 74°; O3-C4-N5-C6 66°; O3-C4-P8-C9 75°; C4-P8-C9-N10 -180°,0.052
3,C1-C2-O3-C4 -106°; C2-O3-C4-N5 72°; O3-C4-N5-C6 -167°; O3-C4-P8-C9 159°; C4-P8-C9-N10 120°; hydrogen bond N16-H···N13 2.15 Å,0.082
4,C1-C2-O3-C4 178°; C2-O3-C4-N5 90°; O3-C4-N5-C6 46°; O3-C4-P8-C9 163°; C4-P8-C9-N10 126°; hydrogen bond N16-H···N13 2.16 Å,0.098
5,C1-C2-O3-C4 180°; C2-O3-C4-N5 155°; O3-C4-N5-C6 43°; O3-C4-P8-C9 -105°; C4-P8-C9-N10 101°; hydrogen bond N16-H···N13 2.11 Å,0.166